Conformers, calculated (isolated molecules, atoms numbered as in the SMILES, hydrogens last, machine-learned potential, ±0.4 kJ/mol):

**O=C(N[C@H]1Nc2nnncc2S1)N[C@H]1CCC[C@@H]2[C@H]3CCC[C@@]123**

conformer: shape | energy above the lowest (kJ/mol)
- 1: O1-C2-N3-C4 -11°; C2-N3-C4-N5 171°; O1-C2-N13-C14 -3°; C2-N13-C14-C15 86° | 0.0
- 2: O1-C2-N3-C4 10°; C2-N3-C4-N5 61°; O1-C2-N13-C14 -176°; C2-N13-C14-C15 80° | 0.5
- 3: O1-C2-N3-C4 -12°; C2-N3-C4-N5 171°; O1-C2-N13-C14 -164°; C2-N13-C14-C15 70° | 4.4
- 4: O1-C2-N3-C4 -12°; C2-N3-C4-N5 166°; O1-C2-N13-C14 -7°; C2-N13-C14-C15 86° | 9.1
- 5: O1-C2-N3-C4 10°; C2-N3-C4-N5 61°; O1-C2-N13-C14 -179°; C2-N13-C14-C15 80° | 9.7

**C=CO[C@H](/C=C/S)C1CC1**

- 1: C1-C2-O3-C4 8°; C2-O3-C4-C5 -82°; O3-C4-C5-C6 -6°; C5-C6-S7-H17 1°; O3-C4-C8-C9 -152° | 0.0
- 2: C1-C2-O3-C4 7°; C2-O3-C4-C5 -80°; O3-C4-C5-C6 -8°; C5-C6-S7-H17 -154°; O3-C4-C8-C9 -151° | 0.0
- 3: C1-C2-O3-C4 7°; C2-O3-C4-C5 -79°; O3-C4-C5-C6 -16°; C5-C6-S7-H17 3°; O3-C4-C8-C9 79° | 2.2
- 4: C1-C2-O3-C4 9°; C2-O3-C4-C5 -82°; O3-C4-C5-C6 -8°; C5-C6-S7-H17 -152°; O3-C4-C8-C9 -37° | 2.7
- 5: C1-C2-O3-C4 -175°; C2-O3-C4-C5 -69°; O3-C4-C5-C6 121°; C5-C6-S7-H17 1°; O3-C4-C8-C9 -34° | 3.3

**C=CO[C@H](/C=C\S)C1CC1**

- 1: C1-C2-O3-C4 1°; C2-O3-C4-C5 -75°; O3-C4-C5-C6 143°; C5-C6-S7-H17 -161°; O3-C4-C8-C9 88° | 0.0
- 2: C1-C2-O3-C4 1°; C2-O3-C4-C5 -75°; O3-C4-C5-C6 135°; C5-C6-S7-H17 9°; O3-C4-C8-C9 -81° | 4.0
- 3: C1-C2-O3-C4 3°; C2-O3-C4-C5 -75°; O3-C4-C5-C6 -26°; C5-C6-S7-H17 -177°; O3-C4-C8-C9 154° | 6.1
- 4: C1-C2-O3-C4 175°; C2-O3-C4-C5 -69°; O3-C4-C5-C6 141°; C5-C6-S7-H17 -160°; O3-C4-C8-C9 89° | 6.7
- 5: C1-C2-O3-C4 4°; C2-O3-C4-C5 -73°; O3-C4-C5-C6 -33°; C5-C6-S7-H17 2°; O3-C4-C8-C9 31° | 9.4